**Bonds broken and formed (computed, gas phase, 298.15 K, bond dissociation enthalpies in kcal/mol, ±0.4 kcal/mol)**

OC(CCl)CBr + hydrogen bromide, Br -> OC(Br)(CCl)CBr + hydrogen, [H][H]; broken C-H in OC(CCl)CBr 90.8, Br-H in hydrogen bromide, Br 87.2; formed C-Br in OC(Br)(CCl)CBr 62.5, H-H in hydrogen, [H][H] 104.1; ΔH 178.0 - 166.6 = 11.4 kcal/mol